## Geometry, calculated (isolated molecules, Å, at the energy minimum)

36
C12H13F3N4O3S
N -3.51 -5.50 -0.59
H -0.66 -2.34 -1.48
C 0.42 0.05 -0.82
S -1.85 -5.27 -0.50
C -0.98 -2.55 -0.46
N -4.12 -4.38 -0.61
O -0.01 2.36 3.04
H -0.12 -2.96 0.08
H 0.81 2.17 -0.84
H -1.56 0.60 2.00
H 1.23 3.46 4.30
C -2.06 -3.58 -0.51
C 1.20 2.87 3.40
H -1.43 1.57 0.54
F 1.10 2.65 -3.19
F 2.82 3.24 -2.05
H 1.02 -0.81 -1.13
C 2.30 1.30 0.42
H -3.16 -1.21 -0.69
C 1.57 1.80 1.61
C -0.31 -0.29 0.48
O 2.17 1.11 -1.99
C -0.86 0.94 1.22
O -2.42 -0.60 -0.58
N -3.34 -3.28 -0.57
C -1.46 -1.26 0.21
C 0.25 1.68 1.88
H 0.38 -0.79 1.15
H -1.90 -1.53 1.18
H 3.12 1.99 0.20
F 3.06 1.96 -3.76
N 2.16 2.58 2.60
C 1.37 1.24 -0.79
C 2.28 2.22 -2.73
H -0.31 0.23 -1.61
H 2.75 0.32 0.59
SMILES: O[C@@H](Cc1nnns1)[C@@H]1Cc2ocnc2C[C@@H](OC(F)(F)F)C1

36
C12H13F3N4O3S
S 4.30 3.40 -1.59
O 0.03 1.67 -1.89
C -0.75 -0.72 -0.64
H -1.16 -0.25 -1.53
H 1.84 -1.07 0.47
N -0.73 -2.29 3.56
H -2.59 -2.45 1.77
H -2.36 -0.25 0.71
H -1.37 -3.12 0.71
N 2.42 2.57 -2.99
C 1.17 -0.38 1.00
C -0.64 -1.84 2.25
C 0.22 0.27 -0.00
H -0.36 1.05 0.51
F -3.82 0.28 -1.25
H 1.60 2.70 -0.02
C -1.67 -2.22 1.24
C 0.99 0.96 -1.13
C 0.48 -1.10 2.11
N 3.29 3.22 -3.81
C -1.94 -1.13 0.22
C 2.82 2.57 -1.75
C 2.07 1.92 -0.62
H 0.63 -1.92 5.16
O 1.12 -1.07 3.33
C -4.06 -0.96 -0.81
H 2.79 1.40 0.01
C 0.32 -1.81 4.13
F -4.73 -0.83 0.35
O -2.94 -1.69 -0.67
H 0.48 2.00 -2.67
F -4.85 -1.57 -1.67
H 1.47 0.20 -1.75
H 1.80 0.37 1.47
N 4.32 3.71 -3.25
H -0.22 -1.62 -0.96
SMILES: O[C@@H](Cc1nnns1)[C@@H]1Cc2ocnc2C[C@H](OC(F)(F)F)C1

18
C6H2ClF6NO2
C -0.31 0.47 -0.10
C -0.66 -2.81 -1.39
F 1.81 1.99 2.48
C 0.04 1.30 1.08
C 1.52 1.12 1.51
F -1.49 -3.38 -0.51
N -0.92 -0.41 -2.05
O -0.18 2.61 0.72
F 1.77 -0.10 1.94
F 2.31 1.37 0.48
C -0.63 -1.32 -1.19
F -1.07 -3.11 -2.61
H 0.05 3.18 1.46
F 0.55 -3.34 -1.20
Cl -0.97 0.83 2.49
C -0.72 0.77 -1.35
H -0.87 1.74 -1.78
O -0.24 -0.89 0.02
SMILES: O[C@@](Cl)(c1cnc(C(F)(F)F)o1)C(F)(F)F